Computed positions (bohr), a relaxed molecule. Atoms in the order of the SMILES, hydrogens last

C[C@H](O[N+](=O)[O-])c1ccco1

18
C[C@H](O[N+](=O)[O-])c1ccco1
C 1.142 -3.829 1.443
C -0.590 -1.566 1.200
O -2.652 -2.486 -0.385
N -4.837 -0.990 -0.298
O -6.395 -1.631 -1.810
O -4.926 0.687 1.244
C 0.638 0.671 0.042
C 0.506 3.182 0.545
C 2.132 4.400 -1.238
C 3.115 2.531 -2.683
O 2.234 0.240 -1.935
H 0.133 -5.398 2.304
H 2.743 -3.327 2.629
H 1.845 -4.402 -0.399
H -1.375 -1.024 3.017
H -0.634 4.044 1.991
H 2.511 6.388 -1.417
H 4.408 2.511 -4.248